Enthalpies of isomers of C6H11FN2O5S, computed (isolated molecules, 298.15 K, from a machine-learned potential, ±0.2 kcal/mol)

| isomer | ΔH relative to the lowest isomer listed (kcal/mol) |
| --- | --- |
| NS(=O)(=O)[C@]1([N+](=O)[O-])C[C@@H](CO)C[C@H]1F | 2.2 |
| NS(=O)(=O)[C@]1([N+](=O)[O-])C[C@H](CO)C[C@@H]1F | 1.4 |
| NS(=O)(=O)[C@]1([N+](=O)[O-])C[C@H](CO)C[C@H]1F | 0.2 |
| NS(=O)(=O)[C@]1([N+](=O)[O-])C[C@@H](CO)C[C@@H]1F | 0.0 |